Conformers, computed (isolated molecules, atoms numbered as in the SMILES, hydrogens last, machine-learned potential, ±0.1 kcal/mol)

O=C(Cc1ccccc1)NCCl

conformer,shape,relative energy (kcal/mol)
1,O1-C2-C3-C4 162°; C2-C3-C4-C5 107°; O1-C2-N10-C11 -10°; C2-N10-C11-Cl12 -89°,0.00
2,O1-C2-C3-C4 -106°; C2-C3-C4-C5 46°; O1-C2-N10-C11 -172°; C2-N10-C11-Cl12 78°,2.04
3,O1-C2-C3-C4 105°; C2-C3-C4-C5 132°; O1-C2-N10-C11 -165°; C2-N10-C11-Cl12 89°,3.30

O=C(Cc1ccccc1)NCc1ccncc1

conformer,shape,relative energy (kcal/mol)
1,O1-C2-C3-C4 -175°; C2-C3-C4-C5 -95°; O1-C2-N10-C11 4°; C2-N10-C11-C12 93°; N10-C11-C12-C13 116°,0.00
2,O1-C2-C3-C4 -172°; C2-C3-C4-C5 80°; O1-C2-N10-C11 5°; C2-N10-C11-C12 91°; N10-C11-C12-C13 -71°,0.01
3,O1-C2-C3-C4 -166°; C2-C3-C4-C5 -101°; O1-C2-N10-C11 6°; C2-N10-C11-C12 93°; N10-C11-C12-C13 111°,0.03
4,O1-C2-C3-C4 176°; C2-C3-C4-C5 83°; O1-C2-N10-C11 6°; C2-N10-C11-C12 89°; N10-C11-C12-C13 105°,0.09
5,O1-C2-C3-C4 -121°; C2-C3-C4-C5 58°; O1-C2-N10-C11 20°; C2-N10-C11-C12 76°; N10-C11-C12-C13 86°,0.42

O=C(Cc1ccco1)NCCF

conformer,shape,relative energy (kcal/mol)
1,O1-C2-C3-C4 156°; C2-C3-C4-C5 102°; O1-C2-N9-C10 -7°; C2-N9-C10-C11 -89°; N9-C10-C11-F12 -64°,0.00
2,O1-C2-C3-C4 155°; C2-C3-C4-C5 -109°; O1-C2-N9-C10 5°; C2-N9-C10-C11 83°; N9-C10-C11-F12 64°,0.01
3,O1-C2-C3-C4 -160°; C2-C3-C4-C5 108°; O1-C2-N9-C10 -5°; C2-N9-C10-C11 -84°; N9-C10-C11-F12 -64°,0.03
4,O1-C2-C3-C4 -139°; C2-C3-C4-C5 105°; O1-C2-N9-C10 6°; C2-N9-C10-C11 84°; N9-C10-C11-F12 65°,0.05
5,O1-C2-C3-C4 -167°; C2-C3-C4-C5 109°; O1-C2-N9-C10 -5°; C2-N9-C10-C11 -86°; N9-C10-C11-F12 -65°,0.12

O=C(Cc1ccco1)NCOc1ccccc1

conformer,shape,relative energy (kcal/mol)
1,O1-C2-C3-C4 -149°; C2-C3-C4-C5 107°; O1-C2-N9-C10 -2°; C2-N9-C10-O11 -122°; N9-C10-O11-C12 73°,0.00
2,O1-C2-C3-C4 -153°; C2-C3-C4-C5 105°; O1-C2-N9-C10 2°; C2-N9-C10-O11 121°; N9-C10-O11-C12 -75°,0.01
3,O1-C2-C3-C4 -118°; C2-C3-C4-C5 101°; O1-C2-N9-C10 19°; C2-N9-C10-O11 83°; N9-C10-O11-C12 64°,0.75
4,O1-C2-C3-C4 -129°; C2-C3-C4-C5 105°; O1-C2-N9-C10 13°; C2-N9-C10-O11 82°; N9-C10-O11-C12 65°,1.34
5,O1-C2-C3-C4 -137°; C2-C3-C4-C5 101°; O1-C2-N9-C10 11°; C2-N9-C10-O11 91°; N9-C10-O11-C12 -179°,1.92

O=C(Cc1ccco1)NCS

conformer,shape,relative energy (kcal/mol)
1,O1-C2-C3-C4 -152°; C2-C3-C4-C5 109°; O1-C2-N9-C10 -7°; C2-N9-C10-S11 -74°; N9-C10-S11-H20 70°,0.00
2,O1-C2-C3-C4 -129°; C2-C3-C4-C5 104°; O1-C2-N9-C10 9°; C2-N9-C10-S11 75°; N9-C10-S11-H20 -70°,0.11
3,O1-C2-C3-C4 -157°; C2-C3-C4-C5 -102°; O1-C2-N9-C10 7°; C2-N9-C10-S11 75°; N9-C10-S11-H20 -69°,0.13
4,O1-C2-C3-C4 -176°; C2-C3-C4-C5 -107°; O1-C2-N9-C10 7°; C2-N9-C10-S11 75°; N9-C10-S11-H20 -70°,0.28

O=C(Cc1cccs1)NCBr

conformer,shape,relative energy (kcal/mol)
1,O1-C2-C3-C4 173°; C2-C3-C4-C5 85°; O1-C2-N9-C10 9°; C2-N9-C10-Br11 89°,0.00
2,O1-C2-C3-C4 -158°; C2-C3-C4-C5 -99°; O1-C2-N9-C10 9°; C2-N9-C10-Br11 88°,0.04
3,O1-C2-C3-C4 -109°; C2-C3-C4-C5 37°; O1-C2-N9-C10 -172°; C2-N9-C10-Br11 79°,2.62
4,O1-C2-C3-C4 107°; C2-C3-C4-C5 128°; O1-C2-N9-C10 171°; C2-N9-C10-Br11 -77°,2.69